**Computed deprotonation enthalpies (gas phase, 298.15 K, from a machine-learned potential, ±0.5 kcal/mol)**

Cc1ccc(-c2ccc[nH]2)cc1:

ion formed: atom | deprotonation enthalpy (kcal/mol)
Cc1ccc(-c2ccc[n-]2)cc1: N | 349.9

C#CBCc1ccc(F)cc1:

[C-]#CBCc1ccc(F)cc1: C | 361.8

O=[N+]([O-])C1C=CC=CC=C1:

O=[N+]([O-])[C-]1C=CC=CC=C1: C | 337.4

OCCC(Cl)CCB(O)O:

[O-]B(O)CCC(Cl)CCO: O | 354.5
[O-]CCC(Cl)CCB(O)O: O | 370.1

CC(=O)OCCC(CN)CC(C)C:

[CH2-]C(=O)OCCC(CN)CC(C)C: C | 366.6
CC(=O)OCCC(C[NH-])CC(C)C: N | 388.7

CC(CS(C)(=O)=O)C1CC1:

[CH2-]S(=O)(=O)CC(C)C1CC1: C | 366.2
CC([CH-]S(C)(=O)=O)C1CC1: C | 367.2